# Tautomers, computed (isolated molecules, 298.15 K, from a machine-learned potential, ±1.7 kJ/mol)

tautomer A: tautomer B, ΔH (A to B) (kJ/mol), ΔG (A to B) (kJ/mol), B at equilibrium (%)
- C=C(O)OC1=NCCO1: CC(=O)OC1=NCCO1, -78.1, -82.3, >99
- N=C(O)C1=NCCO1: NC(=O)C1=NCCO1, -49.2, -51.9, >99
- N=C1NCCO1: NC1=NCCO1, -10.5, -12.4, >99
- CC(O)=C1CCCCO1: CC(=O)C1CCCCO1, -33.7, -34.7, >99
- C=C(O)C1CCCCO1: CC(=O)C1CCCCO1, -45.2, -47.5, >99
- CC1CCCC(=CO)O1: CC1CCCC(C=O)O1, -20.1, -22.2, >99
- OC(O)=C1CCCCO1: O=C(O)C1CCCCO1, -100.1, -96.7, >99
- OC=C1CCCC(F)O1: O=CC1CCCC(F)O1, -21.7, -23.5, >99
- OC=C1CCCC(S)O1: O=CC1CCCC(S)O1, -22.0, -23.4, >99